Vibrations (computed, gas phase, harmonic):

**CN(C)/C=C/C=C/C=C\C1CCC1, C12H19N**

Harmonic vibrations (cm^-1): 24, 39, 46, 72, 114, 141, 172, 192, 209, 217, 240, 266, 306, 320, 391, 395, 420, 490, 525, 570, 621, 672, 758, 791, 794, 824, 869, 882, 912, 931, 938, 948, 977, 981, 1009, 1037, 1070, 1085, 1107, 1115, 1128, 1169, 1173, 1193, 1203, 1222, 1244, 1254, 1256, 1268, 1276, 1282, 1293, 1323, 1332, 1356, 1377, 1386, 1448, 1456, 1475, 1482, 1491, 1492, 1498, 1515, 1516, 1528, 1639, 1681, 1692, 2976, 2982, 3053, 3056, 3066, 3078, 3086, 3089, 3114, 3117, 3125, 3128, 3132, 3132, 3135, 3148, 3159, 3162, 3180
Zero-point energy: 7.751 eV
Entropy at 298.15 K (vibrations below 60 cm^-1 counted as 60): 504.9 J/(mol K)
Rotational constants (GHz): 2.383, 0.198, 0.189

**CN(C)/C=C/C=C\C=C/C1CCC1, C12H19N**

Harmonic vibrations (cm^-1): 20, 34, 51, 59, 108, 134, 178, 187, 203, 216, 231, 248, 326, 346, 382, 410, 440, 505, 551, 577, 636, 713, 750, 789, 790, 807, 833, 884, 911, 937, 942, 950, 973, 984, 999, 1016, 1037, 1086, 1106, 1117, 1127, 1134, 1172, 1188, 1203, 1232, 1246, 1254, 1256, 1266, 1270, 1282, 1295, 1328, 1346, 1359, 1388, 1411, 1448, 1470, 1482, 1487, 1492, 1493, 1498, 1515, 1516, 1528, 1623, 1680, 1686, 2976, 2983, 3054, 3056, 3067, 3081, 3086, 3088, 3114, 3118, 3126, 3132, 3133, 3135, 3142, 3156, 3166, 3184, 3204
Zero-point energy: 7.758 eV
Entropy at 298.15 K (vibrations below 60 cm^-1 counted as 60): 505.2 J/(mol K)
Rotational constants (GHz): 3.240, 0.198, 0.194

**Nc1ccc(-c2ccc(F)s2)cc1, C10H8FNS**

Harmonic vibrations (cm^-1): 44, 62, 94, 163, 251, 275, 283, 321, 366, 391, 414, 433, 503, 529, 543, 575, 613, 645, 655, 723, 734, 743, 800, 827, 835, 844, 873, 952, 969, 971, 1033, 1052, 1091, 1147, 1201, 1226, 1232, 1288, 1310, 1315, 1357, 1368, 1466, 1528, 1569, 1614, 1627, 1657, 1674, 3172, 3173, 3188, 3193, 3214, 3243, 3569, 3672
Zero-point energy: 4.253 eV
Entropy at 298.15 K (vibrations below 60 cm^-1 counted as 60): 435.9 J/(mol K)
Rotational constants (GHz): 2.655, 0.324, 0.293

**Nc1ccc(/C=C/c2cccc([N+](=O)[O-])c2)cc1, C14H12N2O2**

Harmonic vibrations (cm^-1): 6, 37, 47, 52, 68, 141, 157, 181, 235, 251, 293, 298, 362, 378, 399, 414, 429, 466, 500, 505, 543, 550, 598, 625, 652, 687, 693, 729, 750, 806, 814, 824, 833, 840, 868, 874, 922, 942, 951, 959, 970, 986, 1001, 1015, 1030, 1090, 1103, 1120, 1148, 1183, 1200, 1224, 1247, 1285, 1315, 1323, 1342, 1345, 1362, 1369, 1386, 1471, 1476, 1516, 1559, 1590, 1622, 1627, 1654, 1664, 1672, 1687, 3150, 3159, 3169, 3172, 3180, 3185, 3195, 3205, 3233, 3242, 3572, 3677
Zero-point energy: 6.348 eV
Entropy at 298.15 K (vibrations below 60 cm^-1 counted as 60): 526.3 J/(mol K)
Rotational constants (GHz): 1.194, 0.145, 0.129